Conformers (calculated, isolated molecules, atoms numbered as in the SMILES, hydrogens last, from a machine-learned potential, ±0.1 kcal/mol)

**CS(=O)(=O)N1CCCC1**

conformer: shape; relative energy (kcal/mol)
1: C1-S2-N5-C6 75°; 0.00
2: C1-S2-N5-C6 -140°; 0.63

**CS[C@H]1CCN(C#N)C1**

1: C1-S2-C3-C4 179°; 0.00
2: C1-S2-C3-C4 73°; 0.14
3: C1-S2-C3-C4 177°; 0.14
4: C1-S2-C3-C4 70°; 0.48
5: C1-S2-C3-C4 -54°; 0.66

**CS[C@H]1CCN(C(C)=O)C1**

conformer: shape | relative energy (kcal/mol)
1: C1-S2-C3-C4 -179°; C5-N6-C7-C8 -4° | 0.00
2: C1-S2-C3-C4 -180°; C5-N6-C7-C8 1° | 0.35
3: C1-S2-C3-C4 177°; C5-N6-C7-C8 178° | 0.41
4: C1-S2-C3-C4 69°; C5-N6-C7-C8 178° | 0.47
5: C1-S2-C3-C4 68°; C5-N6-C7-C8 1° | 0.75

**CS[C@H]1CCN(C(C)C)C1**

1: C1-S2-C3-C4 73°; C5-N6-C7-C8 178° | 0.00
2: C1-S2-C3-C4 -65°; C5-N6-C7-C8 61° | 0.21
3: C1-S2-C3-C4 176°; C5-N6-C7-C8 177° | 0.28
4: C1-S2-C3-C4 -54°; C5-N6-C7-C8 179° | 0.70
5: C1-S2-C3-C4 176°; C5-N6-C7-C8 70° | 1.72